A molecule relaxed and distorted: calculated positions (Å); atoms in the order of the SMILES, hydrogens last

## COc1ccc(COC(=O)CCC#N)cc1

Relaxed:
atom  x (Å)   y (Å)   z (Å)
C1    -1.443  -3.694  3.216
O2    -0.213  -3.071  2.898
C3    -0.273  -1.830  2.352
C4    0.956   -1.247  2.036
C5    1.000   0.016   1.474
C6    -0.176  0.726   1.219
C7    -0.138  2.085   0.593
O8    -0.382  2.015   -0.837
C9    0.683   1.733   -1.594
O10   1.807   1.605   -1.178
C11   0.287   1.591   -3.040
C12   1.512   1.375   -3.921
C13   1.130   1.214   -5.323
N14   0.803   1.092   -6.425
C15   -1.391  0.137   1.542
C16   -1.456  -1.137  2.103
H17   -2.059  -3.829  2.324
H18   -1.189  -4.662  3.630
H19   -1.998  -3.115  3.956
H20   1.859   -1.804  2.240
H21   1.953   0.458   1.217
H22   -0.945  2.712   0.961
H23   0.818   2.574   0.758
H24   -0.406  0.754   -3.121
H25   -0.267  2.480   -3.342
H26   2.196   2.217   -3.835
H27   2.059   0.492   -3.598
H28   -2.312  0.674   1.354
H29   -2.416  -1.564  2.342

0.499 eV higher:
atom  x (Å)   y (Å)   z (Å)
C1    -1.460  -3.680  3.208
O2    -0.215  -3.046  2.919
C3    -0.278  -1.809  2.379
C4    0.911   -1.237  2.046
C5    0.998   0.027   1.454
C6    -0.172  0.710   1.247
C7    -0.112  2.081   0.590
O8    -0.393  2.010   -0.846
C9    0.710   1.766   -1.614
O10   1.822   1.565   -1.169
C11   0.319   1.624   -3.030
C12   1.515   1.398   -3.894
C13   1.096   1.188   -5.311
N14   0.795   1.060   -6.388
C15   -1.374  0.139   1.545
C16   -1.463  -1.160  2.115
H17   -2.078  -3.807  2.329
H18   -1.176  -4.673  3.669
H19   -1.994  -3.097  3.969
H20   1.846   -1.816  2.226
H21   1.962   0.451   1.212
H22   -0.948  2.744   0.941
H23   0.827   2.563   0.792
H24   -0.425  0.740   -3.109
H25   -0.260  2.500   -3.290
H26   2.225   2.181   -3.853
H27   2.012   0.457   -3.598
H28   -2.292  0.681   1.367
H29   -2.413  -1.588  2.334